Computed vibrations (isolated molecules, harmonic):

CC(C)(CBr)c1cnccc1NC(=O)NC1CCCC1, C15H22BrN3O:

Vibrational wavenumbers, cm⁻¹: 10, 21, 26, 49, 61, 73, 93, 98, 119, 154, 176, 222, 234, 255, 268, 276, 288, 322, 329, 363, 377, 385, 394, 410, 472, 494, 510, 542, 570, 582, 594, 612, 641, 660, 736, 771, 777, 784, 818, 834, 859, 871, 878, 885, 900, 926, 944, 949, 954, 964, 986, 1005, 1028, 1036, 1041, 1052, 1072, 1109, 1125, 1134, 1150, 1180, 1198, 1209, 1212, 1221, 1241, 1251, 1260, 1266, 1286, 1301, 1314, 1323, 1332, 1346, 1350, 1352, 1361, 1404, 1407, 1431, 1449, 1487, 1488, 1491, 1492, 1492, 1498, 1511, 1515, 1517, 1525, 1537, 1560, 1623, 1645, 1774, 3026, 3036, 3038, 3044, 3048, 3056, 3069, 3104, 3105, 3110, 3111, 3113, 3123, 3127, 3128, 3134, 3175, 3176, 3201, 3260, 3595, 3626
Zero-point energy: 942.2 kJ/mol
Entropy at 298.15 K (vibrations below 60 cm^-1 counted as 60): 615.3 J/(mol K)
Rotational constants (GHz): 0.366, 0.180, 0.128

CC(C)(CBr)c1nccs1, C7H10BrNS:

Vibrational wavenumbers, cm⁻¹: 32, 55, 151, 182, 196, 241, 259, 281, 318, 327, 415, 434, 539, 553, 654, 666, 696, 735, 780, 842, 893, 906, 910, 957, 980, 1029, 1076, 1088, 1134, 1191, 1195, 1266, 1290, 1316, 1353, 1399, 1422, 1461, 1470, 1492, 1495, 1507, 1519, 1539, 3036, 3039, 3094, 3113, 3117, 3126, 3134, 3170, 3231, 3266
Zero-point energy: 416.1 kJ/mol
Entropy at 298.15 K (vibrations below 60 cm^-1 counted as 60): 429.5 J/(mol K)
Rotational constants (GHz): 1.182, 0.597, 0.515

CC(C)(CC#N)[C@H]1CO[C@@H]2NCC[C@H]2C1, C12H20N2O:

Vibrational wavenumbers, cm⁻¹: 33, 59, 85, 100, 132, 172, 188, 231, 256, 267, 285, 297, 314, 359, 365, 367, 397, 416, 462, 493, 517, 558, 582, 587, 624, 786, 819, 852, 875, 886, 905, 909, 936, 941, 952, 976, 997, 1013, 1029, 1040, 1059, 1102, 1117, 1138, 1153, 1156, 1164, 1187, 1208, 1214, 1220, 1249, 1255, 1286, 1300, 1314, 1323, 1333, 1336, 1357, 1361, 1388, 1395, 1404, 1412, 1426, 1430, 1433, 1458, 1477, 1492, 1495, 1502, 1504, 1507, 1516, 1520, 1535, 2293, 2870, 2984, 3012, 3024, 3030, 3034, 3037, 3042, 3043, 3059, 3078, 3083, 3105, 3106, 3109, 3114, 3119, 3126, 3134, 3585
Zero-point energy: 818.1 kJ/mol
Entropy at 298.15 K (vibrations below 60 cm^-1 counted as 60): 499.7 J/(mol K)
Rotational constants (GHz): 1.057, 0.374, 0.327

CC(C)(CC#N)[C@H]1CO[C@@H]2NCC[C@@H]2C1, C12H20N2O:

Vibrational wavenumbers, cm⁻¹: 43, 46, 76, 121, 134, 165, 182, 229, 252, 268, 278, 307, 316, 338, 369, 382, 396, 415, 454, 487, 523, 587, 617, 665, 700, 812, 825, 841, 864, 891, 905, 910, 923, 936, 952, 968, 977, 1006, 1013, 1034, 1064, 1077, 1099, 1116, 1143, 1149, 1167, 1180, 1209, 1222, 1245, 1258, 1263, 1283, 1289, 1304, 1315, 1326, 1335, 1354, 1360, 1369, 1373, 1400, 1409, 1416, 1424, 1429, 1460, 1475, 1491, 1495, 1503, 1504, 1510, 1515, 1520, 1536, 2293, 2976, 3015, 3017, 3032, 3034, 3034, 3036, 3058, 3064, 3073, 3075, 3090, 3103, 3105, 3108, 3109, 3122, 3122, 3127, 3553
Zero-point energy: 819.1 kJ/mol
Entropy at 298.15 K (vibrations below 60 cm^-1 counted as 60): 497.9 J/(mol K)
Rotational constants (GHz): 1.022, 0.424, 0.354

CC(C)(CC#N)NN(/C=N/O)c1nnon1, C7H11N7O2:

Vibrational wavenumbers, cm⁻¹: 39, 51, 68, 72, 97, 130, 139, 170, 205, 238, 252, 284, 302, 310, 333, 340, 367, 380, 385, 402, 430, 459, 479, 578, 625, 641, 753, 762, 797, 806, 832, 901, 921, 951, 955, 960, 978, 997, 1022, 1043, 1049, 1055, 1155, 1177, 1224, 1269, 1273, 1296, 1322, 1347, 1354, 1411, 1428, 1452, 1470, 1478, 1490, 1496, 1505, 1518, 1542, 1653, 1708, 2298, 3040, 3045, 3065, 3118, 3120, 3122, 3137, 3138, 3197, 3486, 3847
Zero-point energy: 536.8 kJ/mol
Entropy at 298.15 K (vibrations below 60 cm^-1 counted as 60): 529.6 J/(mol K)
Rotational constants (GHz): 0.594, 0.431, 0.281

CC(C)(CC#N)NN(/C=N\O)c1nnon1, C7H11N7O2:

Vibrational wavenumbers, cm⁻¹: 30, 52, 72, 88, 108, 126, 154, 166, 237, 238, 245, 281, 292, 304, 351, 364, 377, 381, 396, 449, 480, 496, 542, 566, 642, 658, 750, 759, 782, 823, 873, 892, 895, 930, 935, 944, 955, 967, 1005, 1037, 1049, 1059, 1124, 1192, 1223, 1264, 1293, 1312, 1350, 1356, 1362, 1395, 1408, 1426, 1459, 1480, 1492, 1494, 1506, 1519, 1554, 1638, 1720, 2293, 3040, 3044, 3066, 3117, 3121, 3124, 3135, 3138, 3200, 3543, 3844
Zero-point energy: 538.2 kJ/mol
Entropy at 298.15 K (vibrations below 60 cm^-1 counted as 60): 519.8 J/(mol K)
Rotational constants (GHz): 0.733, 0.490, 0.382